Deprotonation enthalpies of CC(=O)Oc1nc(O)c[nH]1 (computed, isolated molecules, 298.15 K, ±0.5 kcal/mol):

| ion formed | atom | deprotonation enthalpy (kcal/mol) |
| --- | --- | --- |
| CC(=O)Oc1nc(O)c[n-]1 | N | 342.9 |
| [CH2-]C(=O)Oc1nc(O)c[nH]1 | C | 351.7 |
| CC(=O)Oc1nc([O-])c[nH]1 | O | 352.4 |